Electron affinities of radicals (calculated, gas phase, 298.15 K, machine-learned potential, ±2 kJ/mol)

radical	anion	electron affinity (kJ/mol)
CN(C)c1ccnc(C[NH])c1	CN(C)c1ccnc(C[NH-])c1	91.7
c1ccc(CC[N]CC2CC2)cc1	c1ccc(CC[N-]CC2CC2)cc1	101.5